Relaxed molecules: calculated positions (Å); atoms in the order of the SMILES, hydrogens last

# OB(O)c1ccc(Oc2ccccc2)cc1

atom,x (Å),y (Å),z (Å)
O1,3.130,-3.574,-1.155
B2,3.416,-2.639,-0.206
O3,4.556,-2.817,0.531
C4,2.431,-1.444,-0.023
C5,1.254,-1.388,-0.780
C6,0.345,-0.347,-0.648
C7,0.609,0.669,0.265
O8,-0.204,1.762,0.424
C9,-1.553,1.629,0.173
C10,-2.159,2.617,-0.590
C11,-3.532,2.569,-0.800
C12,-4.290,1.538,-0.258
C13,-3.669,0.555,0.507
C14,-2.299,0.597,0.731
C15,1.771,0.652,1.028
C16,2.665,-0.398,0.876
H17,3.794,-4.266,-1.180
H18,4.697,-2.139,1.190
H19,1.053,-2.177,-1.492
H20,-0.554,-0.322,-1.246
H21,-1.550,3.408,-1.003
H22,-4.008,3.338,-1.393
H23,-5.357,1.502,-0.423
H24,-4.254,-0.244,0.940
H25,-1.809,-0.159,1.329
H26,1.954,1.459,1.722
H27,3.564,-0.383,1.483

Angles: O1–B2–O3 117°, O1–B2–C4 118°, O3–B2–C4 124°, B2–C4–C5 120°, B2–C4–C16 123°, C5–C4–C16 117°, C4–C5–C6 122°, C5–C6–C7 119°, C6–C7–O8 123°, C6–C7–C15 121°, O8–C7–C15 116°, C7–O8–C9 119°, O8–C9–C10 117°, O8–C9–C14 122°, C10–C9–C14 121°, C9–C10–C11 119°, C10–C11–C12 120°, C11–C12–C13 120°, C12–C13–C14 120°, C9–C14–C13 119°, C7–C15–C16 119°, C4–C16–C15 122°

# CC(=O)O[C@@H]1C=CCC[C@H]1[C@@H]1CO1

atom,x (Å),y (Å),z (Å)
C1,-0.667,-3.629,0.206
C2,-0.462,-2.388,-0.606
O3,-1.075,-2.098,-1.600
O4,0.500,-1.614,-0.058
C5,0.660,-0.300,-0.623
C6,2.124,0.016,-0.621
C7,2.601,1.227,-0.330
C8,1.727,2.394,0.026
C9,0.255,2.112,-0.259
C10,-0.128,0.708,0.202
C11,-1.610,0.479,0.109
C12,-2.489,0.815,1.226
O13,-2.151,-0.547,0.948
H14,-1.203,-4.363,-0.384
H15,0.284,-4.025,0.552
H16,-1.262,-3.355,1.076
H17,0.273,-0.329,-1.643
H18,2.791,-0.796,-0.880
H19,3.672,1.389,-0.341
H20,1.861,2.629,1.087
H21,2.056,3.279,-0.521
H22,-0.377,2.852,0.235
H23,0.067,2.198,-1.333
H24,0.163,0.578,1.249
H25,-2.030,0.481,-0.892
H26,-3.523,1.074,1.040
H27,-2.053,1.214,2.135

Angles: C1–C2–O3 125°, C1–C2–O4 111°, O3–C2–O4 124°, C2–O4–C5 116°, O4–C5–C6 108°, O4–C5–C10 110°, C6–C5–C10 111°, C5–C6–C7 123°, C6–C7–C8 123°, C7–C8–C9 112°, C8–C9–C10 111°, C5–C10–C9 108°, C5–C10–C11 112°, C9–C10–C11 112°, C10–C11–C12 121°, C10–C11–O13 116°, C12–C11–O13 59°, C11–C12–O13 59°, C11–O13–C12 61°